## Calculated reaction energies (isolated molecules, 298.15 K, from a machine-learned potential, ±0.03 eV)

{"reaction": "NCNC(=O)C(Cl)C(F)(F)F + Cl → NCNC(=O)CC(F)(F)F + ClCl", "type": "reverse of the chlorination of a saturated carbon", "reaction_enthalpy_ev": 0.991}
{"reaction": "CCC(=O)NCN + FC(F)F → NCNC(=O)CC(F)(F)F + C", "type": "reverse of the exchange of groups with methane", "reaction_enthalpy_ev": -0.303}
{"reaction": "NCN + O=C(O)CC(F)(F)F → NCNC(=O)CC(F)(F)F + O", "type": "reverse of the hydrolysis of the C(=O)-N bond", "reaction_enthalpy_ev": -0.362}
{"reaction": "CCC(F)(F)F + NCNC=O → NCNC(=O)CC(F)(F)F + C", "type": "reverse of the exchange of groups with methane", "reaction_enthalpy_ev": -0.219}
{"reaction": "NC(Cl)NC(=O)CC(F)(F)F + Cl → NCNC(=O)CC(F)(F)F + ClCl", "type": "reverse of the chlorination of a saturated carbon", "reaction_enthalpy_ev": 1.325}
{"reaction": "O=S(=O)(CCl)c1cnc(O)cn1 + Cl → CS(=O)(=O)c1cnc(O)cn1 + ClCl", "type": "reverse of the chlorination of a saturated carbon", "reaction_enthalpy_ev": 1.065}
{"reaction": "CS(=O)(=O)c1cnc(O)c(Cl)n1 + Cl → CS(=O)(=O)c1cnc(O)cn1 + ClCl", "type": "reverse of the chlorination of the aromatic ring", "reaction_enthalpy_ev": 1.208}
{"reaction": "CS(=O)(=O)c1ncc(O)nc1[N+](=O)[O-] + O → CS(=O)(=O)c1cnc(O)cn1 + O[N+](=O)[O-]", "type": "reverse of the nitration of the aromatic ring with nitric acid", "reaction_enthalpy_ev": 0.874}
{"reaction": "CS(=O)(=O)c1ncc(O)nc1Cl + Cl → CS(=O)(=O)c1cnc(O)cn1 + ClCl", "type": "reverse of the chlorination of the aromatic ring", "reaction_enthalpy_ev": 1.156}
{"reaction": "CS(=O)(=O)c1cnc(O)c([N+](=O)[O-])n1 + O → CS(=O)(=O)c1cnc(O)cn1 + O[N+](=O)[O-]", "type": "reverse of the nitration of the aromatic ring with nitric acid", "reaction_enthalpy_ev": 1.108}
{"reaction": "CC1CC(c2ccc([N+](=O)[O-])cc2)CO1 + O → CC1CC(c2ccccc2)CO1 + O[N+](=O)[O-]", "type": "reverse of the nitration of the aromatic ring with nitric acid", "reaction_enthalpy_ev": 1.333}
{"reaction": "CC1OCC(c2ccccc2)C1Cl + Cl → CC1CC(c2ccccc2)CO1 + ClCl", "type": "reverse of the chlorination of a saturated carbon", "reaction_enthalpy_ev": 1.322}
{"reaction": "CC1CC(c2ccc(Cl)cc2)CO1 + Cl → CC1CC(c2ccccc2)CO1 + ClCl", "type": "reverse of the chlorination of the aromatic ring", "reaction_enthalpy_ev": 1.268}
{"reaction": "CC1(Cl)CC(c2ccccc2)CO1 + Cl → CC1CC(c2ccccc2)CO1 + ClCl", "type": "reverse of the chlorination of a saturated carbon", "reaction_enthalpy_ev": 1.574}
{"reaction": "CC1CC(c2cccc([N+](=O)[O-])c2)CO1 + O → CC1CC(c2ccccc2)CO1 + O[N+](=O)[O-]", "type": "reverse of the nitration of the aromatic ring with nitric acid", "reaction_enthalpy_ev": 1.315}
{"reaction": "CC1CC(c2cccc(Cl)c2)CO1 + Cl → CC1CC(c2ccccc2)CO1 + ClCl", "type": "reverse of the chlorination of the aromatic ring", "reaction_enthalpy_ev": 1.274}
{"reaction": "CN(C)c1ccc2ccc(N(C)CCl)nc2c1 + Cl → CN(C)c1ccc2ccc(N(C)C)nc2c1 + ClCl", "type": "reverse of the chlorination of a saturated carbon", "reaction_enthalpy_ev": 1.432}
{"reaction": "CN(C)c1ccc2cc(Cl)c(N(C)C)cc2n1 + Cl → CN(C)c1ccc2ccc(N(C)C)nc2c1 + ClCl", "type": "reverse of the chlorination of the aromatic ring", "reaction_enthalpy_ev": 1.188}
{"reaction": "CN(C)c1ccc2ccc(N(C)CCl)cc2n1 + Cl → CN(C)c1ccc2ccc(N(C)C)nc2c1 + ClCl", "type": "reverse of the chlorination of a saturated carbon", "reaction_enthalpy_ev": 1.438}
{"reaction": "CN(C)c1ccc2c([N+](=O)[O-])cc(N(C)C)nc2c1 + O → CN(C)c1ccc2ccc(N(C)C)nc2c1 + O[N+](=O)[O-]", "type": "reverse of the nitration of the aromatic ring with nitric acid", "reaction_enthalpy_ev": 1.183}
{"reaction": "CN(C)c1ccc2ccc(N(C)C)c(Cl)c2n1 + Cl → CN(C)c1ccc2ccc(N(C)C)nc2c1 + ClCl", "type": "reverse of the chlorination of the aromatic ring", "reaction_enthalpy_ev": 1.108}
{"reaction": "CN(C)c1ccc2cc([N+](=O)[O-])c(N(C)C)nc2c1 + O → CN(C)c1ccc2ccc(N(C)C)nc2c1 + O[N+](=O)[O-]", "type": "reverse of the nitration of the aromatic ring with nitric acid", "reaction_enthalpy_ev": 1.093}